Calculated bonds broken and formed (isolated molecules, 298.15 K, bond dissociation enthalpies in kJ/mol, machine-learned potential, ±2 kJ/mol)

CC(C)c1cnccc1CO + hydrogen, [H][H] -> 3-isopropylpyridine, CC(C)c1cccnc1 + methanol, CO
Broken: C-C in CC(C)c1cnccc1CO 405, H-H in hydrogen, [H][H] 435
Formed: C-H in 3-isopropylpyridine, CC(C)c1cccnc1 466, C-H in methanol, CO 402
ΔH = 840 - 868 = -28 kJ/mol

CC(C)c1cnccc1N(C)C + hydrogen peroxide, OO -> CC(O)c1cnccc1N(C)C + methanol, CO
Broken: C-C in CC(C)c1cnccc1N(C)C 316, O-O in hydrogen peroxide, OO 210
Formed: C-O in CC(O)c1cnccc1N(C)C 348, C-O in methanol, CO 384
ΔH = 526 - 732 = -206 kJ/mol

CC(C)c1cnccc1O + hydrogen sulfide, S -> CC(C)S + Oc1ccncc1
Broken: C-C in CC(C)c1cnccc1O 424, S-H in hydrogen sulfide, S 380
Formed: C-S in CC(C)S 308, C-H in Oc1ccncc1 476
ΔH = 804 - 784 = 20 kJ/mol